Calculated conformers (isolated molecules, atoms numbered as in the SMILES, hydrogens last, ±0.4 kJ/mol)

**CC(=O)N[C@H]1N[C@@H]1B(O)O**

{"conformer": "1", "shape": "C1-C2-N4-C5 179°; C2-N4-C5-N6 -151°; N6-C7-B8-O9 166°; C7-B8-O9-H18 3°; C7-B8-O10-H19 -177°", "relative_energy_kj_per_mol": 0.0}
{"conformer": "2", "shape": "C1-C2-N4-C5 -7°; C2-N4-C5-N6 -155°; N6-C7-B8-O9 -23°; C7-B8-O9-H18 -178°; C7-B8-O10-H19 -2°", "relative_energy_kj_per_mol": 9.2}
{"conformer": "3", "shape": "C1-C2-N4-C5 1°; C2-N4-C5-N6 71°; N6-C7-B8-O9 156°; C7-B8-O9-H18 -1°; C7-B8-O10-H19 -179°", "relative_energy_kj_per_mol": 11.0}

19
CC(=O)N[C@H]1N[C@@H]1B(O)O conformer 1, 0.0 kJ/mol
C 2.324 2.398 -0.440
C 1.178 1.563 0.072
O 0.914 1.469 1.259
N 0.430 0.941 -0.877
C -0.669 0.111 -0.518
N -0.933 -0.938 -1.466
C -0.426 -1.305 -0.113
B -1.407 -1.919 0.928
O -1.020 -2.535 2.079
O -2.739 -1.805 0.660
H 3.175 2.262 0.220
H 2.604 2.151 -1.462
H 2.032 3.447 -0.402
H 0.711 0.938 -1.840
H -1.500 0.628 -0.058
H -1.930 -1.121 -1.494
H 0.614 -1.605 -0.132
H -0.074 -2.523 2.219
H -3.283 -2.157 1.367

19
CC(=O)N[C@H]1N[C@@H]1B(O)O conformer 2, 9.2 kJ/mol
C 1.920 0.750 1.191
C 2.279 0.766 -0.274
O 3.428 0.812 -0.670
N 1.225 0.740 -1.140
C -0.140 0.566 -0.778
N -0.951 0.029 -1.832
C -0.723 -0.811 -0.623
B -1.885 -0.997 0.395
O -2.857 -0.042 0.403
O -1.975 -2.029 1.281
H 1.336 -0.137 1.435
H 1.320 1.622 1.449
H 2.838 0.758 1.768
H 1.447 0.681 -2.121
H -0.563 1.351 -0.163
H -1.882 0.428 -1.778
H -0.025 -1.616 -0.818
H -3.528 -0.207 1.068
H -1.265 -2.666 1.207

19
CC(=O)N[C@H]1N[C@@H]1B(O)O conformer 3, 11.0 kJ/mol
C -0.329 -2.398 -1.545
C -0.836 -2.410 -0.128
O -1.451 -3.343 0.353
N -0.565 -1.290 0.612
C 0.127 -0.143 0.143
N -0.574 0.705 -0.804
C -0.346 1.202 0.579
B 0.719 2.316 0.815
O 0.718 3.168 1.879
O 1.710 2.429 -0.111
H -0.790 -1.579 -2.096
H -0.577 -3.347 -2.006
H 0.750 -2.249 -1.567
H -0.922 -1.302 1.551
H 1.193 -0.261 -0.010
H 0.111 1.144 -1.412
H -1.260 1.195 1.163
H -0.014 3.037 2.481
H 2.335 3.125 0.102

**N#Cc1ccc(-c2cc(C(F)F)on2)cc1**

{"conformer": "1", "shape": "C5-C6-C7-C8 180°; C8-C9-C10-F11 106°", "relative_energy_kj_per_mol": 0.0}
{"conformer": "2", "shape": "C5-C6-C7-C8 1°; C8-C9-C10-F11 -119°", "relative_energy_kj_per_mol": 4.7}

**c1ncn(COc2csnn2)n1**

{"conformer": "1", "shape": "C3-N4-C5-O6 98°; N4-C5-O6-C7 -75°; C5-O6-C7-C8 171°", "relative_energy_kj_per_mol": 0.0}
{"conformer": "2", "shape": "C3-N4-C5-O6 -90°; N4-C5-O6-C7 -177°; C5-O6-C7-C8 175°", "relative_energy_kj_per_mol": 8.6}
{"conformer": "3", "shape": "C3-N4-C5-O6 89°; N4-C5-O6-C7 85°; C5-O6-C7-C8 -139°", "relative_energy_kj_per_mol": 9.0}

17
c1ncn(COc2csnn2)n1 conformer 1, 0.0 kJ/mol
C -2.994 0.352 0.145
N -2.418 1.083 1.141
C -1.196 1.264 0.691
N -1.048 0.679 -0.517
C 0.105 0.592 -1.360
O 0.788 -0.644 -1.217
C 1.520 -0.795 -0.097
C 2.087 -1.987 0.283
S 2.931 -1.689 1.705
N 2.514 -0.078 1.750
N 1.772 0.245 0.737
N -2.211 0.080 -0.879
H -4.016 0.019 0.176
H -0.393 1.786 1.181
H 0.765 1.424 -1.134
H -0.228 0.608 -2.391
H 2.022 -2.939 -0.213

17
c1ncn(COc2csnn2)n1 conformer 2, 8.6 kJ/mol
C -2.799 -0.802 1.802
N -3.434 0.066 0.964
C -2.429 0.690 0.392
N -1.254 0.231 0.867
C 0.069 0.574 0.475
O 0.444 -0.319 -0.573
C 1.704 -0.170 -1.016
C 2.293 -0.993 -1.944
S 3.849 -0.406 -2.185
N 3.672 0.844 -1.101
N 2.490 0.840 -0.566
N -1.482 -0.746 1.779
H -3.322 -1.485 2.447
H -2.493 1.469 -0.349
H 0.733 0.456 1.326
H 0.088 1.601 0.117
H 1.871 -1.852 -2.434

17
c1ncn(COc2csnn2)n1 conformer 3, 9.0 kJ/mol
C -0.835 -2.535 -0.101
N -2.001 -2.337 0.576
C -2.198 -1.046 0.425
N -1.213 -0.500 -0.316
C -0.971 0.879 -0.625
O -0.148 1.488 0.356
C 1.185 1.324 0.173
C 2.077 1.055 1.176
S 3.606 1.030 0.473
N 3.018 1.352 -1.063
N 1.736 1.487 -1.057
N -0.315 -1.457 -0.655
H -0.363 -3.498 -0.192
H -3.021 -0.471 0.813
H -0.511 0.941 -1.606
H -1.917 1.410 -0.593
H 1.870 0.880 2.216